# Conformers (computed, gas phase, atoms numbered as in the SMILES, hydrogens last, from a machine-learned potential, ±0.004 eV)

## C=CC[C@@H]1C(=O)NC(=O)[C@@H]1[SiH3]

conformer  shape                                 relative energy (eV)
1          C1-C2-C3-C4 5°; C2-C3-C4-C5 -167°     0.000
2          C1-C2-C3-C4 -127°; C2-C3-C4-C5 -163°  0.009
3          C1-C2-C3-C4 116°; C2-C3-C4-C5 -166°   0.016
4          C1-C2-C3-C4 130°; C2-C3-C4-C5 57°     0.032
5          C1-C2-C3-C4 -117°; C2-C3-C4-C5 -70°   0.032

## C=CC[C@@H]1C(=O)NC(=O)[C@@H]1c1ccc(C#N)cc1

conformer  shape                                                      relative energy (eV)
1          C1-C2-C3-C4 -119°; C2-C3-C4-C5 -170°; C8-C10-C11-C12 -58°  0.000
2          C1-C2-C3-C4 5°; C2-C3-C4-C5 -167°; C8-C10-C11-C12 -48°     0.018
3          C1-C2-C3-C4 120°; C2-C3-C4-C5 53°; C8-C10-C11-C12 170°     0.026
4          C1-C2-C3-C4 -105°; C2-C3-C4-C5 57°; C8-C10-C11-C12 -10°    0.028
5          C1-C2-C3-C4 113°; C2-C3-C4-C5 -174°; C8-C10-C11-C12 121°   0.032

## C=CC[C@@H]1C(=O)NC(=O)[C@H]1c1ccc(C#N)cc1

conformer  shape                                                       relative energy (eV)
1          C1-C2-C3-C4 116°; C2-C3-C4-C5 59°; C8-C10-C11-C12 42°       0.000
2          C1-C2-C3-C4 -119°; C2-C3-C4-C5 -178°; C8-C10-C11-C12 -129°  0.014
3          C1-C2-C3-C4 113°; C2-C3-C4-C5 61°; C8-C10-C11-C12 124°      0.029
4          C1-C2-C3-C4 5°; C2-C3-C4-C5 -174°; C8-C10-C11-C12 -108°     0.037
5          C1-C2-C3-C4 -96°; C2-C3-C4-C5 66°; C8-C10-C11-C12 41°       0.051

## C=CC[C@@H]1C(=O)NC(=O)[C@H]1c1ccc(C)cc1

conformer  shape                                                       relative energy (eV)
1          C1-C2-C3-C4 114°; C2-C3-C4-C5 60°; C8-C10-C11-C12 54°       0.000
2          C1-C2-C3-C4 -119°; C2-C3-C4-C5 -177°; C8-C10-C11-C12 -131°  0.019
3          C1-C2-C3-C4 -98°; C2-C3-C4-C5 65°; C8-C10-C11-C12 45°       0.049
4          C1-C2-C3-C4 122°; C2-C3-C4-C5 -175°; C8-C10-C11-C12 -118°   0.058

## C=CC[C@@H]1C(=O)NC(=O)[C@@H]1c1ccc(N)cc1

conformer  shape                                                                           relative energy (eV)
1          C1-C2-C3-C4 -116°; C2-C3-C4-C5 -169°; C8-C10-C11-C12 122°; C13-C14-N15-H28 25°  0.000
2          C1-C2-C3-C4 113°; C2-C3-C4-C5 -174°; C8-C10-C11-C12 121°; C13-C14-N15-H28 -26°  0.014
3          C1-C2-C3-C4 120°; C2-C3-C4-C5 51°; C8-C10-C11-C12 -12°; C13-C14-N15-H28 156°    0.038
4          C1-C2-C3-C4 -119°; C2-C3-C4-C5 -73°; C8-C10-C11-C12 -50°; C13-C14-N15-H28 157°  0.044
5          C1-C2-C3-C4 -119°; C2-C3-C4-C5 -73°; C8-C10-C11-C12 131°; C13-C14-N15-H28 157°  0.049

## C=CC[C@@H]1C(=O)NC(=O)[C@H]1c1ccc(N)cc1

conformer  shape                                                                            relative energy (eV)
1          C1-C2-C3-C4 115°; C2-C3-C4-C5 60°; C8-C10-C11-C12 45°; C13-C14-N15-H28 -27°      0.000
2          C1-C2-C3-C4 -118°; C2-C3-C4-C5 -177°; C8-C10-C11-C12 52°; C13-C14-N15-H28 -157°  0.019
3          C1-C2-C3-C4 -121°; C2-C3-C4-C5 -179°; C8-C10-C11-C12 53°; C13-C14-N15-H28 158°   0.027
4          C1-C2-C3-C4 -99°; C2-C3-C4-C5 65°; C8-C10-C11-C12 -137°; C13-C14-N15-H28 156°    0.049
5          C1-C2-C3-C4 -108°; C2-C3-C4-C5 60°; C8-C10-C11-C12 64°; C13-C14-N15-H28 -157°    0.055